Reaction energies (calculated, gas phase, 298.15 K, machine-learned potential, ±0.6 kcal/mol)

reaction                                                                             type                                             reaction enthalpy (kcal/mol)  Gibbs energy of reaction (kcal/mol)  log10 K
Cc1cc(S)[nH]n1 + chlorine, ClCl ⇌ Sc1cc(CCl)n[nH]1 + hydrogen chloride, Cl           chlorination of a saturated carbon               -26.4                         -25.8                                18.9
Cc1cc(S)[nH]n1 + chlorine, ClCl ⇌ Cc1n[nH]c(S)c1Cl + hydrogen chloride, Cl           chlorination of the aromatic ring                -26.9                         -26.5                                19.4
Cc1cc(S)[nH]n1 + nitric acid, O[N+](=O)[O-] ⇌ Cc1n[nH]c(S)c1[N+](=O)[O-] + water, O  nitration of the aromatic ring with nitric acid  -29.7                         -27.4                                20.1